**Reaction energies (calculated, gas phase, 298.15 K, from a machine-learned potential, ±0.03 eV)**

| reaction | type | heat of reaction (eV) | ΔG (eV) | log10 K |
| --- | --- | --- | --- | --- |
| C=CN(C)CB(O)O + BrBr = CN(CB(O)O)C(Br)CBr | addition of bromine to the C=C bond | -1.312 | -0.828 | 14.0 |
| C=CN(C)CB(O)O + ClCl = C=CN(CCl)CB(O)O + Cl | chlorination of a saturated carbon | -1.413 | -1.396 | 23.6 |